A distorted molecule, calculated positions (Å) and forces (kJ/mol/Å, ±0.9). Atoms in the order of the SMILES, hydrogens last

C=C[C@H](S/C=C/CCl)C1CC1

Energy above the relaxed shape: 844.4 kJ/mol

atom,x (Å),y (Å),z (Å),Fx (kJ/mol/Å),Fy (kJ/mol/Å),Fz (kJ/mol/Å)
C1,-1.860,-1.901,0.190,323.2,259.5,462.0
C2,-1.171,-1.279,1.289,-163.2,-112.3,-490.4
C3,0.294,-0.728,1.057,-177.7,-727.9,-2.9
S4,0.377,0.740,1.568,-68.5,996.7,110.3
C5,-0.701,1.710,0.179,532.6,194.5,99.5
C6,-0.196,2.926,-0.415,-886.4,-760.6,-145.4
C7,-1.344,3.478,-1.364,1113.5,-367.7,-358.8
Cl8,-2.112,4.656,-0.815,-519.6,770.5,351.7
C9,1.103,-1.090,-0.177,208.1,-586.6,1438.6
C10,2.517,-1.207,-0.099,193.4,-26.6,470.3
C11,1.694,-2.387,-0.024,-151.7,-716.8,-479.6
H12,-2.854,-2.096,0.372,-190.3,-79.3,-26.4
H13,-1.288,-2.111,-0.665,13.7,-35.6,-108.3
H14,-1.732,-0.985,2.200,79.1,-20.8,-57.9
H15,0.614,-1.300,1.932,132.6,-6.2,2.4
H16,-1.359,0.986,-0.181,-140.6,-49.5,-84.0
H17,0.397,3.443,0.115,447.7,398.8,309.4
H18,-1.871,2.703,-1.675,-239.6,-335.4,-115.3
H19,-0.630,3.735,-2.278,-172.4,-3.6,104.5
H20,0.766,-0.676,-0.836,-632.0,669.0,-1333.7
H21,3.003,-1.104,0.894,-1.9,83.6,-100.9
H22,3.010,-0.994,-0.951,184.8,52.1,-224.4
H23,1.509,-3.182,0.852,51.7,242.7,-184.9
H24,1.576,-3.061,-1.218,63.4,161.4,364.5